# Computed tautomers (isolated molecules, 298.15 K, machine-learned potential, ±1.7 kJ/mol)

| tautomer A | tautomer B | ΔH (A to B) (kJ/mol) | ΔG (A to B) (kJ/mol) | B at equilibrium (%) |
| --- | --- | --- | --- | --- |
| CC(CC1CC1)C(N)=O | CC(CC1CC1)=C(N)O | 102.5 | 103.8 | <1 |
| CC(CC1CC1)C(N)=O | CC(CC1CC1)C(=N)O | 48.3 | 50.6 | <1 |